Effects of one substituent (computed, gas phase, 298.15 K, ±0.03 eV):

Bond dissociation enthalpy:

| substituent | molecule | product | bond dissociation enthalpy (eV) |
| --- | --- | --- | --- |
| carbamoyl | CC(=O)c1ccc2c(C(N)=O)c[nH]c2c1 | CC(=O)c1c[c]c2c(C(N)=O)c[nH]c2c1 + [H] | 4.830 |
| tert-butyl | CC(=O)c1ccc2c(C(C)(C)C)c[nH]c2c1 | CC(=O)c1c[c]c2c(C(C)(C)C)c[nH]c2c1 + [H] | 4.857 |
| isopropyl | CC(=O)c1ccc2c(C(C)C)c[nH]c2c1 | CC(=O)c1c[c]c2c(C(C)C)c[nH]c2c1 + [H] | 4.870 |
| dimethylamino | CC(=O)c1ccc2c(N(C)C)c[nH]c2c1 | CC(=O)c1c[c]c2c(N(C)C)c[nH]c2c1 + [H] | 4.880 |
| acetamido | CC(=O)Nc1c[nH]c2cc(C(C)=O)ccc12 | CC(=O)Nc1c[nH]c2cc(C(C)=O)c[c]c12 + [H] | 4.882 |
| aminomethyl | CC(=O)c1ccc2c(CN)c[nH]c2c1 | CC(=O)c1c[c]c2c(CN)c[nH]c2c1 + [H] | 4.897 |
| ethyl | CCc1c[nH]c2cc(C(C)=O)ccc12 | CCc1c[nH]c2cc(C(C)=O)c[c]c12 + [H] | 4.900 |
| acetyl | CC(=O)c1ccc2c(C(C)=O)c[nH]c2c1 | CC(=O)c1c[c]c2c(C(C)=O)c[nH]c2c1 + [H] | 4.924 |
| methylthio | CSc1c[nH]c2cc(C(C)=O)ccc12 | CSc1c[nH]c2cc(C(C)=O)c[c]c12 + [H] | 4.940 |
| ethynyl | C#Cc1c[nH]c2cc(C(C)=O)ccc12 | C#Cc1c[nH]c2cc(C(C)=O)c[c]c12 + [H] | 4.954 |
| methoxycarbonyl | COC(=O)c1c[nH]c2cc(C(C)=O)ccc12 | COC(=O)c1c[nH]c2cc(C(C)=O)c[c]c12 + [H] | 4.971 |
| nitro | CC(=O)c1ccc2c([N+](=O)[O-])c[nH]c2c1 | CC(=O)c1c[c]c2c([N+](=O)[O-])c[nH]c2c1 + [H] | 5.000 |

Deprotonation enthalpy:

| substituent | molecule | product | deprotonation enthalpy (eV) |
| --- | --- | --- | --- |
| carboxy | O=C(O)COC(=O)C(O)Cc1ccccc1 | O=C(O)COC(=O)[C-](O)Cc1ccccc1 | 14.986 |
| formyl | O=CCOC(=O)C(O)Cc1ccccc1 | O=CCOC(=O)[C-](O)Cc1ccccc1 | 15.490 |
| fluoro | O=C(OCF)C(O)Cc1ccccc1 | O=C(OCF)[C-](O)Cc1ccccc1 | 15.506 |
| hydroxy | O=C(OCO)C(O)Cc1ccccc1 | O=C(OCO)[C-](O)Cc1ccccc1 | 15.559 |
| methoxycarbonyl | COC(=O)COC(=O)C(O)Cc1ccccc1 | COC(=O)COC(=O)[C-](O)Cc1ccccc1 | 15.706 |
| methylthio | CSCOC(=O)C(O)Cc1ccccc1 | CSCOC(=O)[C-](O)Cc1ccccc1 | 15.730 |
| aminomethyl | NCCOC(=O)C(O)Cc1ccccc1 | NCCOC(=O)[C-](O)Cc1ccccc1 | 15.760 |
| isopropyl | CC(C)COC(=O)C(O)Cc1ccccc1 | CC(C)COC(=O)[C-](O)Cc1ccccc1 | 15.847 |
| amino | NCOC(=O)C(O)Cc1ccccc1 | NCOC(=O)[C-](O)Cc1ccccc1 | 15.908 |
| dimethylamino | CN(C)COC(=O)C(O)Cc1ccccc1 | CN(C)COC(=O)[C-](O)Cc1ccccc1 | 15.924 |
| methyl | CCOC(=O)C(O)Cc1ccccc1 | CCOC(=O)[C-](O)Cc1ccccc1 | 15.927 |
| H | COC(=O)C(O)Cc1ccccc1 | COC(=O)[C-](O)Cc1ccccc1 | 15.950 |

Oxidation of the C(=O)-H group with hydrogen peroxide with OO:

| substituent | molecule | product | reaction enthalpy (eV) |
| --- | --- | --- | --- |
| amino | NC(=O)C=O | NC(=O)C(=O)O + O | -3.863 |
| phenyl | O=CC(=O)c1ccccc1 | O=C(O)C(=O)c1ccccc1 + O | -3.828 |
| 4-chlorophenyl | O=CC(=O)c1ccc(Cl)cc1 | O=C(O)C(=O)c1ccc(Cl)cc1 + O | -3.825 |
| benzyl | O=CC(=O)Cc1ccccc1 | O=C(O)C(=O)Cc1ccccc1 + O | -3.816 |
| aminomethyl | NCC(=O)C=O | NCC(=O)C(=O)O + O | -3.813 |
| oxiranyl | O=CC(=O)C1CO1 | O=C(O)C(=O)C1CO1 + O | -3.808 |
| 2-oxopropyl | CC(=O)CC(=O)C=O | CC(=O)CC(=O)C(=O)O + O | -3.801 |
| cyanomethyl | N#CCC(=O)C=O | N#CCC(=O)C(=O)O + O | -3.783 |
| difluoromethyl | O=CC(=O)C(F)F | O=C(O)C(=O)C(F)F + O | -3.761 |
| acetyl | CC(=O)C(=O)C=O | CC(=O)C(=O)C(=O)O + O | -3.759 |
| cyano | N#CC(=O)C=O | N#CC(=O)C(=O)O + O | -3.712 |
| trifluoromethoxy | O=CC(=O)OC(F)(F)F | O=C(O)C(=O)OC(F)(F)F + O | -3.712 |